Geometry of NS(=O)(=O)[C@H]1SC[C@@H](C#CCC(=O)c2n[nH]c(C(F)(F)F)n2)S1, C10H9F3N4O3S3 (calculated, isolated molecules, Å, at the energy minimum)

32
NS(=O)(=O)[C@H]1SC[C@@H](C#CCC(=O)c2n[nH]c(C(F)(F)F)n2)S1
O 1.5467 -0.4772 1.5749
F 2.9698 2.5207 -0.3312
H -1.8006 -2.9222 1.9411
O 2.9406 -0.6632 -0.4704
C -2.7854 2.2008 -1.0766
N 3.4025 -2.1607 1.4402
S 2.2848 -1.2774 0.6384
C -1.5082 -2.2204 -0.0884
H -0.7791 -1.4665 1.7989
S 0.4065 -3.5014 1.2959
C -1.0364 -2.4221 1.3480
N -0.8773 1.6668 0.3726
H 4.3380 -1.9079 1.1575
C -1.3361 2.2217 -0.7441
C 0.7187 2.4775 -0.8866
C -3.6594 1.2476 -0.2587
N 0.4410 1.8511 0.2703
O -3.2472 2.8880 -1.9520
H 1.8624 -3.2265 -0.5717
C -3.0836 -0.0922 -0.2197
H -4.6504 1.2613 -0.7059
H -3.7293 1.6359 0.7600
H -1.9212 -3.1480 -0.4807
C 1.2043 -2.5652 -0.0103
C -2.4497 -1.1174 -0.1974
H 1.0637 1.3950 0.9253
H 3.2629 -2.1676 2.4395
F 2.4740 2.1191 -2.3927
C 2.1146 2.8099 -1.3188
N -0.3781 2.7446 -1.5550
F 2.2362 4.1023 -1.6025
S -0.0246 -1.8064 -1.0999

Rotational constants (GHz): 0.266, 0.197, 0.127